Calculated conformers (gas phase, atoms numbered as in the SMILES, hydrogens last, machine-learned potential, ±0.004 eV)

N[C@@](O)(F)C[C@H]1CO1:

{"conformer": "1", "shape": "H9-N1-C2-O3 -162°; N1-C2-O3-H11 -160°; N1-C2-C5-C6 -173°; C2-C5-C6-C7 -130°; hydrogen bond O3-H···O8 1.96 Å", "delta_e_ev": 0.000}
{"conformer": "2", "shape": "H9-N1-C2-O3 -160°; N1-C2-O3-H11 35°; N1-C2-C5-C6 64°; C2-C5-C6-C7 -141°; hydrogen bond N1-H···O8 2.27 Å", "delta_e_ev": 0.042}
{"conformer": "3", "shape": "H9-N1-C2-O3 55°; N1-C2-O3-H11 -162°; N1-C2-C5-C6 -171°; C2-C5-C6-C7 -132°; hydrogen bond O3-H···O8 1.96 Å", "delta_e_ev": 0.072}
{"conformer": "4", "shape": "H9-N1-C2-O3 -70°; N1-C2-O3-H11 -22°; N1-C2-C5-C6 -61°; C2-C5-C6-C7 -29°; hydrogen bond N1-H···O8 2.06 Å", "delta_e_ev": 0.109}

N[C@@](O)(F)CCO:

{"conformer": "1", "shape": "H8-N1-C2-O3 -42°; N1-C2-O3-H10 -162°; N1-C2-C5-C6 -172°; C2-C5-C6-O7 -62°; C5-C6-O7-H15 169°; hydrogen bond O3-H···O7 1.89 Å", "delta_e_ev": 0.000}
{"conformer": "2", "shape": "H8-N1-C2-O3 -161°; N1-C2-O3-H10 -103°; N1-C2-C5-C6 65°; C2-C5-C6-O7 67°; C5-C6-O7-H15 -167°; hydrogen bond O3-H···O7 1.87 Å", "delta_e_ev": 0.061}
{"conformer": "3", "shape": "H8-N1-C2-O3 60°; N1-C2-O3-H10 -163°; N1-C2-C5-C6 -170°; C2-C5-C6-O7 -63°; C5-C6-O7-H15 170°; hydrogen bond O3-H···O7 1.89 Å", "delta_e_ev": 0.067}
{"conformer": "4", "shape": "H8-N1-C2-O3 -59°; N1-C2-O3-H10 -37°; N1-C2-C5-C6 62°; C2-C5-C6-O7 -69°; C5-C6-O7-H15 54°; hydrogen bond O7-H···N1 2.12 Å", "delta_e_ev": 0.112}
{"conformer": "5", "shape": "H8-N1-C2-O3 62°; N1-C2-O3-H10 41°; N1-C2-C5-C6 -68°; C2-C5-C6-O7 65°; C5-C6-O7-H15 -179°; hydrogen bond N1-H···O7 2.26 Å", "delta_e_ev": 0.113}

N[C@@](O)(F)C[N+](=O)[O-]:

{"conformer": "1", "shape": "H9-N1-C2-O3 -37°; N1-C2-O3-H11 -168°; N1-C2-C5-N6 -173°; C2-C5-N6-O7 132°; hydrogen bond O3-H···O8 1.97 Å", "delta_e_ev": 0.000}
{"conformer": "2", "shape": "H9-N1-C2-O3 -163°; N1-C2-O3-H11 33°; N1-C2-C5-N6 68°; C2-C5-N6-O7 125°; hydrogen bond N1-H···O8 2.21 Å", "delta_e_ev": 0.080}
{"conformer": "3", "shape": "H9-N1-C2-O3 -74°; N1-C2-O3-H11 -13°; N1-C2-C5-N6 -70°; C2-C5-N6-O7 -121°; hydrogen bond N1-H···O8 2.13 Å", "delta_e_ev": 0.093}
{"conformer": "4", "shape": "H9-N1-C2-O3 -175°; N1-C2-O3-H11 39°; N1-C2-C5-N6 -66°; C2-C5-N6-O7 65°", "delta_e_ev": 0.109}

N[C@@](O)(F)Cc1ccc(F)cc1:

{"conformer": "1", "shape": "H13-N1-C2-O3 -50°; N1-C2-O3-H15 -179°; N1-C2-C5-C6 175°; C2-C5-C6-C7 84°", "delta_e_ev": 0.000}
{"conformer": "2", "shape": "H13-N1-C2-O3 75°; N1-C2-O3-H15 37°; N1-C2-C5-C6 55°; C2-C5-C6-C7 78°", "delta_e_ev": 0.016}
{"conformer": "3", "shape": "H13-N1-C2-O3 -67°; N1-C2-O3-H15 -28°; N1-C2-C5-C6 -57°; C2-C5-C6-C7 -78°", "delta_e_ev": 0.044}
{"conformer": "4", "shape": "H13-N1-C2-O3 -55°; N1-C2-O3-H15 -177°; N1-C2-C5-C6 177°; C2-C5-C6-C7 82°", "delta_e_ev": 0.055}